Relaxed molecules: computed positions (Å); atoms in the order of the SMILES, hydrogens last

# C#CCC/C(=N\C)OC

Double bond: C5=N6
Triple bond: C1#C2

Angles: C1–C2–C3 178°, C2–C3–C4 112°, C3–C4–C5 112°, C4–C5–N6 129°, C4–C5–O8 110°, N6–C5–O8 121°, C5–N6–C7 119°, C5–O8–C9 115°

C5=N6 E: O8 and C7 on opposite sides

{"atoms": ["C", "C", "C", "C", "C", "N", "C", "O", "C", "H", "H", "H", "H", "H", "H", "H", "H", "H", "H", "H"],
 "positions": [[2.97, -0.177, -0.433], [1.973, -0.247, -1.106], [0.739, -0.339, -1.886], [-0.442, -0.838, -1.042], [-0.757, 0.103, 0.086], [-0.655, -0.075, 1.334], [-0.142, -1.346, 1.822], [-1.197, 1.282, -0.41], [-1.485, 2.283, 0.561], [3.853, -0.108, 0.151], [0.893, -1.017, -2.725], [0.498, 0.641, -2.296], [-0.225, -1.829, -0.65], [-1.322, -0.907, -1.682], [-0.086, -1.302, 2.906], [-0.795, -2.18, 1.556], [0.858, -1.554, 1.438], [-2.294, 1.962, 1.214], [-0.607, 2.487, 1.17], [-1.775, 3.162, -0.006]]}

# COC(=O)/C=C/C(C=O)C=O

Double bonds: C3=O4, C5=C6, C8=O9, C10=O11

Angles: C1–O2–C3 114°, O2–C3–O4 124°, O2–C3–C5 111°, O4–C3–C5 125°, C3–C5–C6 120°, C5–C6–C7 123°, C6–C7–C8 111°, C6–C7–C10 109°, C8–C7–C10 111°, C7–C8–O9 124°, C7–C10–O11 123°

C5=C6 E: C3 and C7 on opposite sides

{"atoms": ["C", "O", "C", "O", "C", "C", "C", "C", "O", "C", "O", "H", "H", "H", "H", "H", "H", "H", "H"],
 "positions": [[1.717, 1.892, -2.871], [1.48, 1.341, -1.569], [0.271, 0.782, -1.417], [-0.565, 0.739, -2.284], [0.116, 0.234, -0.049], [-1.017, -0.386, 0.294], [-1.242, -1.015, 1.64], [-0.532, -0.229, 2.723], [0.324, -0.689, 3.435], [-0.748, -2.454, 1.608], [-1.482, -3.403, 1.691], [2.72, 2.298, -2.835], [1.641, 1.115, -3.625], [0.991, 2.671, -3.085], [0.946, 0.361, 0.633], [-1.797, -0.482, -0.451], [-2.31, -1.029, 1.867], [-0.85, 0.824, 2.816], [0.34, -2.567, 1.478]]}

# O=C([SiH3])C[SiH3]

Double bond: O1=C2

Angles: O1–C2–Si3 117°, O1–C2–C4 122°, Si3–C2–C4 121°, C2–C4–Si5 110°

{"atoms": ["O", "C", "Si", "C", "Si", "H", "H", "H", "H", "H", "H", "H", "H"],
 "positions": [[-0.452, -0.723, 1.991], [-0.496, -0.107, 0.939], [-2.006, -0.443, -0.203], [0.594, 0.843, 0.535], [1.823, -0.043, -0.588], [-2.063, -1.889, -0.468], [-1.895, 0.304, -1.473], [-3.206, -0.005, 0.529], [1.116, 1.204, 1.421], [0.181, 1.684, -0.027], [2.538, -1.075, 0.181], [1.087, -0.683, -1.697], [2.779, 0.934, -1.14]]}

# CC#C[C@@H](Br)CCCc1ccccc1

Triple bond: C2#C3
Aromatic bonds: C9:C10, C9:C14, C10:C11, C11:C12, C12:C13, C13:C14

Angles: C1–C2–C3 179°, C2–C3–C4 178°, C3–C4–Br5 109°, C3–C4–C6 112°, Br5–C4–C6 110°, C4–C6–C7 115°, C6–C7–C8 114°, C7–C8–C9 113°, C8–C9–C10 121°, C8–C9–C14 120°, C10–C9–C14 118°, C9–C10–C11 121°, C10–C11–C12 120°, C11–C12–C13 120°, C12–C13–C14 120°, C9–C14–C13 121°

C4 [C@@H]: H18, Br5, C6 clockwise seen from C3

{"atoms": ["C", "C", "C", "C", "Br", "C", "C", "C", "C", "C", "C", "C", "C", "C", "H", "H", "H", "H", "H", "H", "H", "H", "H", "H", "H", "H", "H", "H", "H"],
 "positions": [[0.622, -4.829, -0.947], [0.705, -3.583, -0.194], [0.775, -2.56, 0.441], [0.867, -1.306, 1.163], [1.815, -1.616, 2.868], [1.565, -0.219, 0.356], [1.667, 1.134, 1.05], [0.319, 1.721, 1.48], [-0.653, 1.853, 0.336], [-1.812, 1.081, 0.275], [-2.682, 1.178, -0.807], [-2.404, 2.056, -1.847], [-1.254, 2.839, -1.795], [-0.388, 2.736, -0.713], [1.051, -5.648, -0.372], [-0.413, -5.075, -1.172], [1.168, -4.749, -1.885], [-0.119, -0.986, 1.485], [0.992, -0.117, -0.569], [2.558, -0.578, 0.084], [2.314, 1.051, 1.923], [2.154, 1.824, 0.358], [-0.121, 1.105, 2.266], [0.496, 2.703, 1.923], [-2.042, 0.401, 1.086], [-3.574, 0.569, -0.834], [-3.077, 2.135, -2.688], [-1.033, 3.53, -2.595], [0.502, 3.351, -0.679]]}

# C[Si](C)(C)C(=O)CCC(=O)CC#N

Double bonds: C5=O6, C9=O10
Triple bond: C12#N13

Angles: C1–Si2–C3 112°, C1–Si2–C4 111°, C1–Si2–C5 110°, C3–Si2–C4 112°, C3–Si2–C5 107°, C4–Si2–C5 106°, Si2–C5–O6 118°, Si2–C5–C7 122°, O6–C5–C7 120°, C5–C7–C8 111°, C7–C8–C9 110°, C8–C9–O10 122°, C8–C9–C11 118°, O10–C9–C11 120°, C9–C11–C12 113°, C11–C12–N13 178°

{"atoms": ["C", "Si", "C", "C", "C", "O", "C", "C", "C", "O", "C", "C", "N", "H", "H", "H", "H", "H", "H", "H", "H", "H", "H", "H", "H", "H", "H", "H"],
 "positions": [[-0.391, 3.152, -0.402], [0.802, 1.897, 0.292], [2.519, 2.121, -0.387], [0.79, 1.915, 2.155], [0.237, 0.127, -0.21], [1.039, -0.792, -0.094], [-1.175, -0.167, -0.676], [-1.371, -1.647, -0.944], [-1.157, -2.444, 0.322], [-1.518, -2.05, 1.404], [-0.435, -3.783, 0.202], [-0.883, -4.565, -0.946], [-1.263, -5.156, -1.863], [-1.407, 2.978, -0.044], [-0.106, 4.162, -0.101], [-0.409, 3.127, -1.492], [2.513, 2.161, -1.477], [3.152, 1.288, -0.083], [2.968, 3.045, -0.019], [1.452, 1.143, 2.548], [1.129, 2.881, 2.533], [-0.21, 1.732, 2.547], [-1.862, 0.184, 0.099], [-1.382, 0.434, -1.565], [-2.388, -1.848, -1.287], [-0.693, -1.995, -1.72], [-0.576, -4.344, 1.123], [0.626, -3.556, 0.083]]}

# C=C[C@@H](C)C[C@@H](C=C)S(C)(=O)=O

Double bonds: C1=C2, C7=C8, S9=O11, S9=O12

Angles: C1–C2–C3 125°, C2–C3–C4 110°, C2–C3–C5 111°, C4–C3–C5 109°, C3–C5–C6 113°, C5–C6–C7 113°, C5–C6–S9 107°, C7–C6–S9 111°, C6–C7–C8 123°, C6–S9–C10 104°, C6–S9–O11 108°, C6–S9–O12 108°, C10–S9–O11 108°, C10–S9–O12 108°, O11–S9–O12 120°

C3 [C@@H]: H16, C4, C5 clockwise seen from C2
C6 [C@@H]: H22, C7, S9 clockwise seen from C5

{"atoms": ["C", "C", "C", "C", "C", "C", "C", "C", "S", "C", "O", "O", "H", "H", "H", "H", "H", "H", "H", "H", "H", "H", "H", "H", "H", "H", "H", "H"],
 "positions": [[-0.086, -2.713, 1.294], [-0.376, -1.488, 1.73], [-1.353, -0.555, 1.081], [-2.494, -0.225, 2.04], [-0.661, 0.74, 0.647], [0.429, 0.501, -0.401], [-0.118, 0.028, -1.708], [0.25, -1.114, -2.289], [1.307, 2.053, -0.61], [2.609, 1.667, -1.739], [0.421, 2.984, -1.25], [1.905, 2.389, 0.652], [0.62, -3.345, 1.814], [-0.557, -3.115, 0.407], [0.115, -1.111, 2.625], [-1.762, -1.05, 0.197], [-3.205, 0.457, 1.574], [-3.025, -1.127, 2.338], [-2.109, 0.255, 2.941], [-0.217, 1.224, 1.519], [-1.4, 1.43, 0.235], [1.171, -0.202, -0.016], [-0.86, 0.668, -2.171], [0.985, -1.763, -1.832], [-0.181, -1.428, -3.229], [3.17, 2.591, -1.857], [3.238, 0.895, -1.306], [2.184, 1.35, -2.687]]}